Distorted molecules, calculated positions (Å) and forces (eV/Å, ±0.009). Atoms in the order of the SMILES, hydrogens last

# C[Si](C)(C)CC(=O)NCC=O

Energy above the relaxed shape: 6.669 eV

atom,x (Å),y (Å),z (Å),Fx (eV/Å),Fy (eV/Å),Fz (eV/Å)
C1,-0.721,1.934,2.717,-7.945,-3.306,-3.568
Si2,-0.830,0.610,1.176,-8.268,4.329,0.404
C3,-1.067,1.557,-0.400,1.793,3.036,-2.529
C4,-2.580,-0.394,1.224,-0.234,4.827,3.020
C5,0.457,-0.448,1.193,7.136,-1.440,3.334
C6,0.665,-1.351,0.153,-1.241,-0.322,-10.432
O7,-0.198,-2.129,-0.355,2.621,0.954,2.855
N8,1.601,-0.780,-1.031,-10.292,-8.749,1.943
C9,1.533,-1.578,-2.266,3.506,2.361,2.696
C10,2.626,-0.895,-3.006,-2.949,-6.625,-6.447
O11,3.376,-0.120,-2.697,5.273,7.169,4.511
H12,-1.647,2.564,2.598,0.945,-0.817,0.520
H13,0.028,2.400,2.419,7.053,4.457,-1.640
H14,-0.686,1.298,3.482,0.323,-1.668,3.610
H15,-1.938,2.413,-0.520,2.084,-2.539,0.514
H16,-0.054,2.145,-0.682,-1.938,-0.718,0.951
H17,-0.999,0.900,-1.310,-0.884,0.258,0.823
H18,-3.548,0.297,1.202,2.176,-0.957,-0.629
H19,-2.644,-1.131,0.531,-0.199,-2.333,-1.757
H20,-2.686,-0.681,2.267,0.144,-1.051,0.067
H21,1.449,0.255,1.305,-2.101,-1.844,0.161
H22,0.363,-1.165,2.024,0.077,0.819,0.745
H23,2.248,-0.229,-0.827,7.362,5.492,1.815
H24,1.866,-2.607,-2.213,-0.336,-0.385,0.360
H25,0.624,-1.451,-2.707,-2.489,-0.051,-1.319
H26,2.959,-1.267,-4.025,-1.617,-0.893,-0.007

# CO/C(CS)=N/Cc1ccccc1

Energy above the relaxed shape: 4.372 eV

atom,x (Å),y (Å),z (Å),Fx (eV/Å),Fy (eV/Å),Fz (eV/Å)
C1,-1.189,-1.834,3.148,-4.041,-4.350,-4.493
O2,-1.932,-1.634,1.686,1.135,-1.336,1.514
C3,-1.528,-0.618,0.928,3.645,1.032,9.408
C4,-2.142,-0.557,-0.260,-3.279,2.377,-7.621
S5,-1.407,-1.599,-1.567,-0.434,-0.756,-0.125
N6,-0.733,0.251,1.603,-2.125,-3.962,-1.697
C7,-0.333,1.322,0.863,-0.409,5.035,-2.757
C8,0.704,1.081,-0.303,-4.931,2.214,2.644
C9,0.564,1.681,-1.522,6.625,-3.819,-2.450
C10,1.573,1.307,-2.528,-2.992,1.669,-1.055
C11,2.614,0.356,-2.259,-3.731,4.957,-4.657
C12,2.627,-0.067,-1.075,0.277,-3.102,9.087
C13,1.665,0.279,0.023,5.315,-2.381,-3.979
H14,-1.859,-2.813,3.321,2.075,2.169,0.325
H15,-1.543,-1.018,3.615,-0.547,2.565,2.085
H16,-0.153,-1.984,3.007,0.824,0.029,-0.072
H17,-2.081,0.519,-0.706,-0.327,-1.743,0.925
H18,-3.222,-0.900,-0.388,1.344,0.521,1.046
H19,-0.220,-1.049,-1.578,0.808,0.413,-0.011
H20,0.160,2.082,1.514,-0.449,-0.433,-0.248
H21,-1.311,1.915,0.399,2.287,-1.060,0.828
H22,-0.202,2.191,-1.847,-3.955,2.883,-1.201
H23,1.335,1.745,-3.613,0.970,-1.067,2.439
H24,3.274,0.192,-3.016,1.856,-0.912,-1.678
H25,3.425,-0.735,-0.774,0.045,-0.164,0.125
H26,1.862,-0.094,0.967,0.015,-0.780,1.618